Conformers (calculated, isolated molecules, atoms numbered as in the SMILES, hydrogens last, ±0.1 kcal/mol)

COCCC(=O)NCCF

conformer: shape | relative energy (kcal/mol)
1: C1-O2-C3-C4 -174°; O2-C3-C4-C5 73°; C3-C4-C5-O6 128°; C4-C5-N7-C8 173°; C5-N7-C8-C9 -79°; hydrogen bond N7-H···O2 2.03 Å | 0.00
2: C1-O2-C3-C4 -180°; O2-C3-C4-C5 -70°; C3-C4-C5-O6 -146°; C4-C5-N7-C8 175°; C5-N7-C8-C9 -82°; hydrogen bond N7-H···O2 2.03 Å | 0.38
3: C1-O2-C3-C4 176°; O2-C3-C4-C5 -65°; C3-C4-C5-O6 -69°; C4-C5-N7-C8 -170°; C5-N7-C8-C9 83° | 1.16
4: C1-O2-C3-C4 -180°; O2-C3-C4-C5 71°; C3-C4-C5-O6 140°; C4-C5-N7-C8 -177°; C5-N7-C8-C9 -81°; hydrogen bond N7-H···O2 2.02 Å | 1.63

COCCC(=O)NCCl

1: C1-O2-C3-C4 175°; O2-C3-C4-C5 -73°; C3-C4-C5-O6 -124°; C4-C5-N7-C8 -169°; C5-N7-C8-Cl9 87°; hydrogen bond N7-H···O2 2.03 Å | 0.00
2: C1-O2-C3-C4 -75°; O2-C3-C4-C5 -63°; C3-C4-C5-O6 -154°; C4-C5-N7-C8 171°; C5-N7-C8-Cl9 -89°; hydrogen bond N7-H···O2 1.97 Å | 1.48
3: C1-O2-C3-C4 -80°; O2-C3-C4-C5 -69°; C3-C4-C5-O6 -138°; C4-C5-N7-C8 -172°; C5-N7-C8-Cl9 86°; hydrogen bond N7-H···O2 2.00 Å | 1.59
4: C1-O2-C3-C4 -178°; O2-C3-C4-C5 68°; C3-C4-C5-O6 86°; C4-C5-N7-C8 -178°; C5-N7-C8-Cl9 99° | 2.28
5: C1-O2-C3-C4 180°; O2-C3-C4-C5 179°; C3-C4-C5-O6 0°; C4-C5-N7-C8 -15°; C5-N7-C8-Cl9 -77° | 3.92